Calculated electron affinities of radicals (gas phase, 298.15 K, ±0.02 eV)

{"radical": "COC(=O)[CH]C(=O)NCCN", "anion": "COC(=O)[CH-]C(=O)NCCN", "electron_affinity_ev": 2.725}
{"radical": "COC(=O)CC(=O)[N]CCN", "anion": "COC(=O)CC(=O)[N-]CCN", "electron_affinity_ev": 2.931}
{"radical": "COC(=O)CC(=O)NCC[NH]", "anion": "COC(=O)CC(=O)NCC[NH-]", "electron_affinity_ev": 1.388}